Isomers (calculated, isolated molecules, 298.15 K)

**C6H6N2O3 (±0.5 kcal/mol)**

isomer: ΔH relative to the lowest isomer listed (kcal/mol)
CC#C[C@@H]1C(=O)N[C@@H]1[N+](=O)[O-]: 123.9
O=[N+]([O-])OCc1ccncc1: 112.4
C#CCC(=O)O/N=C/C(N)=O: 82.7
CC(=O)/C=N/OC(=O)CC#N: 64.0
N#CC[C@@H]1NC(=O)[C@H]1C(=O)O: 17.8
N#C[C@@H]1C(=O)N[C@@H]1CC(=O)O: 16.8
N#CC[C@@H]1C(=O)NC(=O)[C@H]1O: 4.3
C=CN1C(=O)CC(=O)NC1=O: 0.0

**C10H11FO2Si (±0.6 kcal/mol)**

O=C([SiH3])CCC(=O)c1ccc(F)cc1: 12.4
O=C(/C=C\[SiH3])OCc1ccc(F)cc1: 11.4
O=C(/C=C(\O)[SiH3])Cc1ccc(F)cc1: 10.1
O=C(/C=C(\O)c1ccc(F)cc1)C[SiH3]: 0.0

**C9H12O2 (±0.2 kcal/mol)**

C#C[C@@H]1C[C@H](C(C)C)C(=O)O1: 0.3
C#C[C@@H]1C[C@@H](C(C)C)C(=O)O1: 0.0

**C8H8N2O2 (±0.2 kcal/mol)**

C=C(C)[C@@H]1C(=O)NC(=O)[C@@H]1C#N: 0.7
C=C(C)[C@@H]1C(=O)NC(=O)[C@H]1C#N: 0.0

**C3H6F2N2 (±0.17 kcal/mol)**

C/N=N\CC(F)F: 8.5
C/N=N/CC(F)F: 0.0

**C12H25N3O4S (±0.3 kcal/mol)**

NS(=O)(=O)[C@@]1(CO)CN[C@@H]2CC[C@@H](CCO)NC[C@@H]2C1: 5.5
NS(=O)(=O)[C@@]1(CO)CN[C@@H]2CC[C@H](CCO)NC[C@@H]2C1: 4.7
NS(=O)(=O)[C@@]1(CO)CN[C@H]2CC[C@@H](CCO)NC[C@@H]2C1: 3.0
NS(=O)(=O)[C@@]1(CO)CN[C@@H]2CC[C@@H](CCO)NC[C@H]2C1: 0.0

**C10H17NO2S (±0.2 kcal/mol)**

CS[C@@]1(/C=N/O)C[C@H]2[C@@H](C)[C@@H]2CCO1: 13.8
CS[C@@]1(/C=N/O)C[C@@H]2[C@H](C)[C@H]2CCO1: 13.2
CS[C@@]1(/C=N/O)C[C@@H]2[C@H](C)[C@@H]2CCO1: 2.1
CS[C@@]1(/C=N/O)C[C@@H]2[C@@H](C)[C@@H]2CCO1: 0.0

**C11H10N2O (±0.2 kcal/mol)**

C=CO[C@@H](C#N)/C=C\c1ccncc1: 1.6
C=CO[C@@H](C#N)/C=C/c1ccncc1: 0.0